## Conformers of CCO[C@]1(C)[C@H](NN)SC[C@H](O)[C@@H]1N(CC)C(C)=O (calculated, isolated molecules, atoms numbered as in the SMILES, hydrogens last, machine-learned potential, ±0.004 eV)

conformer	shape	energy above the lowest (eV)
1	C1-C2-O3-C4 -67°; C2-O3-C4-C5 77°; C4-C6-N7-N8 161°; C6-N7-N8-H30 -83°; C10-C11-O12-H35 -82°; O3 on C4 axial; C5 on C4 equatorial; N7 on C6 equatorial; O12 on C11 axial; N14 on C13 equatorial; hydrogen bond O12-H···O3 1.91 Å	0.000
2	C1-C2-O3-C4 168°; C2-O3-C4-C5 59°; C4-C6-N7-N8 170°; C6-N7-N8-H30 -164°; C10-C11-O12-H35 59°; O3 on C4 equatorial; C5 on C4 axial; N7 on C6 axial; O12 on C11 equatorial; N14 on C13 axial; hydrogen bond N7-H···O19 1.83 Å	0.089
3	C1-C2-O3-C4 175°; C2-O3-C4-C5 42°; C4-C6-N7-N8 85°; C6-N7-N8-H30 -81°; C10-C11-O12-H35 -90°; O3 on C4 equatorial; C5 on C4 axial; N7 on C6 axial; O12 on C11 equatorial; N14 on C13 axial	0.229
4	C1-C2-O3-C4 91°; C2-O3-C4-C5 -1°; C4-C6-N7-N8 84°; C6-N7-N8-H30 179°; C10-C11-O12-H35 -78°; hydrogen bond N8-H···O3 2.07 Å	0.239
5	C1-C2-O3-C4 -174°; C2-O3-C4-C5 68°; C4-C6-N7-N8 163°; C6-N7-N8-H30 -162°; C10-C11-O12-H35 168°; hydrogen bond N7-H···O12 2.03 Å	0.255